# Reaction enthalpies from bond strengths, computed (isolated molecules, 298.15 K, bond dissociation enthalpies in kcal/mol, from a machine-learned potential, ±0.5 kcal/mol)

Nc1ccc(Cl)s1 + hydrogen sulfide (S) → NS + 2-chlorothiophene (Clc1cccs1): ΔH 11.3 kcal/mol
  broken: N-C in Nc1ccc(Cl)s1 104.7, S-H in hydrogen sulfide (S) 90.9
  formed: N-S in NS 66.6, C-H in 2-chlorothiophene (Clc1cccs1) 117.7